Bond strengths, calculated (isolated molecules, 298.15 K, ±0.4 kcal/mol)

C=C(C)C(C)(C)C

bond: radicals formed | bond dissociation enthalpy (kcal/mol)
- C-C: C=[C]C(C)(C)C + [CH3] | 97.1
- C-C: C=[C]C + C[C](C)C | 93.4
- C-C: C=C(C)[C](C)C + [CH3] | 73.9
- C-H: [CH]=C(C)C(C)(C)C + [H] | 111.3
- C-H: [CH2]C(=C)C(C)(C)C + [H] | 88.5
- C-H: [CH2]C(C)(C)C(=C)C + [H] | 101.9

C=C(C)C(C)=CC(F)F

- C-C: C=[C]C(C)=CC(F)F + [CH3] | 91.1
- C-C: C=[C]C + C[C]=CC(F)F | 108.2
- C-C: C=C(C)[C]=CC(F)F + [CH3] | 91.8
- C-C: [CH]=C(C)C(=C)C + F[CH]F | 103.9
- C-F: C=C(C)C(C)=C[CH]F + [F] | 100.9
- C-H: [CH]=C(C)C(C)=CC(F)F + [H] | 112.3
- C-H: [CH2]C(=C)C(C)=CC(F)F + [H] | 89.4
- C-H: [CH2]C(=CC(F)F)C(=C)C + [H] | 89.9
- C-H: C=C(C)C(C)=[C]C(F)F + [H] | 111.1
- C-H: C=C(C)C(C)=C[C](F)F + [H] | 86.4

C=C(C)C(C)=CC1CC1

- C-C: C=[C]C(C)=CC1CC1 + [CH3] | 89.3
- C-C: C=[C]C + C[C]=CC1CC1 | 108.3
- C-C: C=C(C)[C]=CC1CC1 + [CH3] | 91.4
- C-C: [CH]=C(C)C(=C)C + [CH]1CC1 | 108.9
- C-H: [CH]=C(C)C(C)=CC1CC1 + [H] | 111.7
- C-H: [CH2]C(=C)C(C)=CC1CC1 + [H] | 89.1
- C-H: [CH2]C(=CC1CC1)C(=C)C + [H] | 88.1
- C-H: C=C(C)C(C)=[C]C1CC1 + [H] | 105.8
- C-H: C=C(C)C(C)=C[C]1CC1 + [H] | 89.1
- C-H: C=C(C)C(C)=CC1[CH]C1 + [H] | 106.9

C=C(C)C(C)C

- C-C: C=[C]C(C)C + [CH3] | 98.4
- C-C: C=[C]C + C[CH]C | 95.8
- C-C: C=C(C)[CH]C + [CH3] | 75.1
- C-H: [CH]=C(C)C(C)C + [H] | 111.7
- C-H: [CH2]C(=C)C(C)C + [H] | 88.3
- C-H: C=C(C)[C](C)C + [H] | 84.9
- C-H: [CH2]C(C)C(=C)C + [H] | 101.4

C=C(C)C(F)F

- C-C: C=[C]C(F)F + [CH3] | 104.2
- C-C: C=[C]C + F[CH]F | 103.1
- C-F: C=C(C)[CH]F + [F] | 107.2
- C-H: [CH]=C(C)C(F)F + [H] | 112.6
- C-H: [CH2]C(=C)C(F)F + [H] | 90.3
- C-H: C=C(C)[C](F)F + [H] | 92.6

C=C(C)C(N)=O

- C-C: C=[C]C(N)=O + [CH3] | 100.6
- C-C: C=[C]C + N[C]=O | 95.8
- C-N: C=C(C)[C]=O + [NH2] | 97.0
- C-H: [CH]=C(C)C(N)=O + [H] | 110.1
- C-H: [CH2]C(=C)C(N)=O + [H] | 89.0
- N-H: C=C(C)C([NH])=O + [H] | 110.2